## Computed reaction thermochemistry (gas phase, 298.15 K, ±2 kJ/mol)

reaction	type	reaction enthalpy (kJ/mol)
[C-]#[N+]Cc1ccncc1 + ClCl = [C-]#[N+]C(Cl)c1ccncc1 + Cl	chlorination of a saturated carbon	-105.9
[C-]#[N+]Cc1ccncc1 + C = Cc1ccncc1 + [C-]#[N+]C	exchange of groups with methane	-0.8
[C-]#[N+]Cc1ccncc1 = N#CCc1ccncc1	rearrangement of the isocyanide to the nitrile	-98.0
[C-]#[N+]Cc1ccncc1 + ClCl = [C-]#[N+]Cc1ccncc1Cl + Cl	chlorination of the aromatic ring	-127.0
CC(O)C(C)(C)C + C = CC(C)(C)C + CCO	exchange of groups with methane	19.4
CC(O)C(C)(C)C = CC(=O)C(C)(C)C + [H][H]	loss of hydrogen from the alcohol	56.8
CC(O)C(C)(C)C + ClCl = CC(O)C(C)(C)CCl + Cl	chlorination of a saturated carbon	-124.6
CC(O)C(C)(C)C = C=CC(C)(C)C + O	loss of water	47.3
CSCC(C)CN + C = CCCSC + CCN	exchange of groups with methane	19.6
CSCC(C)CN + C = CCCN + CCSC	exchange of groups with methane	20.2
CSCC(C)CN + ClCl = CC(CN)CSCCl + Cl	chlorination of a saturated carbon	-116.5
CSCC(C)CN + OO = CC(CN)CS(C)=O + O	oxidation of the sulfur atom with hydrogen peroxide	-226.3
C=CCS + ClCl = C=CC(S)Cl + Cl	chlorination of a saturated carbon	-112.8
C=CCS + Br = CC(Br)CS	addition of hydrogen bromide to the C=C bond	-81.2
C=CCS + O = OCCCS	addition of water to the C=C bond	-34.8
C=CCS + Cl = SCCCCl	addition of hydrogen chloride to the C=C bond	-63.7
C=CC1CCC(C=O)C1 + [H][H] = CCC1CCC(C=O)C1	hydrogenation of the C=C bond	-125.2
C=CC1CCC(C=O)C1 + C=CC=C = O=CC1CCC(C2CC=CCC2)C1	Diels-Alder reaction with 1,3-butadiene	-163.9
C=CC1CCC(C=O)C1 + CO = C=CC1CCC(C(O)OC)C1	addition of methanol to the carbonyl group	-49.6
C=CC1CCC(C=O)C1 + Cl = O=CC1CCC(CCCl)C1	addition of hydrogen chloride to the C=C bond	-63.2
Oc1ncco1 + ClCl = Oc1nc(Cl)co1 + Cl	chlorination of the aromatic ring	-110.0
Oc1ncco1 + O[N+](=O)[O-] = O=[N+]([O-])c1cnc(O)o1 + O	nitration of the aromatic ring with nitric acid	-95.7
Oc1ncco1 + O[N+](=O)[O-] = O=[N+]([O-])c1coc(O)n1 + O	nitration of the aromatic ring with nitric acid	-102.9
Oc1ncco1 + ClCl = Oc1ncc(Cl)o1 + Cl	chlorination of the aromatic ring	-103.6
SC1CCC(Br)C1 + ClCl = SC1CCC(Cl)(Br)C1 + Cl	chlorination of a saturated carbon	-115.6
SC1CCC(Br)C1 + N = NC1CCC(S)C1 + Br	exchange of bromine for amino	19.5
SC1CCC(Br)C1 + ClCl = SC1CC(Br)CC1Cl + Cl	chlorination of a saturated carbon	-124.8
SC1CCC(Br)C1 + Cl = SC1CCC(Cl)C1 + Br	exchange of bromine for chlorine	8.0
COCCN(C)N=O + C = CCOC + CN(C)N=O	exchange of groups with methane	19.1
COCCN(C)N=O + ClCl = COCCN(CCl)N=O + Cl	chlorination of a saturated carbon	-121.5
COCCN(C)N=O + C = CCN(C)N=O + COC	exchange of groups with methane	24.8
COCCN(C)N=O + ClCl = CN(CCOCCl)N=O + Cl	chlorination of a saturated carbon	-128.0
O=Cn1nncc1Cl + O = OC(O)n1nncc1Cl	hydration of the carbonyl group	-19.2
O=Cn1nncc1Cl + ClCl = O=Cn1nnc(Cl)c1Cl + Cl	chlorination of the aromatic ring	-105.3
O=Cn1nncc1Cl + O[N+](=O)[O-] = O=Cn1nnc([N+](=O)[O-])c1Cl + O	nitration of the aromatic ring with nitric acid	-81.1
NC1CCN(Cl)CC1 + ClCl = NC1(Cl)CCN(Cl)CC1 + Cl	chlorination of a saturated carbon	-155.1
NC1CCN(Cl)CC1 + ClCl = NC1CCN(Cl)CC1Cl + Cl	chlorination of a saturated carbon	-131.0
FC(F)CC=S + C = CC(F)F + CC=S	exchange of groups with methane	-4.4
FC(F)CC=S + ClCl = FC(F)(Cl)CC=S + Cl	chlorination of a saturated carbon	-125.2
FC(F)CC=S + ClCl = FC(F)C(Cl)C=S + Cl	chlorination of a saturated carbon	-106.3
FC(F)CC=S + C = CCC=S + FCF	exchange of groups with methane	28.5
COCOCC(C)C + C = CCC + CCOCOC	exchange of groups with methane	19.3
COCOCC(C)C + ClCl = CC(C)COCOCCl + Cl	chlorination of a saturated carbon	-133.6
COCOCC(C)C + ClCl = COCOC(Cl)C(C)C + Cl	chlorination of a saturated carbon	-143.1